Calculated bond strengths (gas phase, 298.15 K, ±0.02 eV)

O=C(CCl)Cc1cccs1:

bond: radicals formed, bond dissociation enthalpy (eV)
C-C: O=[C]CCl + [CH2]c1cccs1, 2.995
C-Cl: [CH2]C(=O)Cc1cccs1 + [Cl], 3.307
C-H: O=C([CH]c1cccs1)CCl + [H], 3.454
C-C: O=[C]Cc1cccs1 + [CH2]Cl, 3.508
C-H: O=C([CH]Cl)Cc1cccs1 + [H], 3.916
C-C: [CH2]C(=O)CCl + [c]1cccs1, 4.397
C-H: O=C(CCl)Cc1c[c]cs1 + [H], 5.012
C-H: O=C(CCl)Cc1[c]ccs1 + [H], 5.028
C-H: O=C(CCl)Cc1cc[c]s1 + [H], 5.107

O=C(CCl)c1cccs1:

C-Cl: [CH2]C(=O)c1cccs1 + [Cl], 3.272
C-C: O=[C]c1cccs1 + [CH2]Cl, 3.441
C-H: O=C([CH]Cl)c1cccs1 + [H], 3.913
C-C: O=[C]CCl + [c]1cccs1, 4.493
C-H: O=C(CCl)c1[c]ccs1 + [H], 5.012
C-H: O=C(CCl)c1c[c]cs1 + [H], 5.025
C-H: O=C(CCl)c1cc[c]s1 + [H], 5.094

O=C(CF)COc1ccccc1:

C-O: [CH2]C(=O)CF + [O]c1ccccc1, 2.456
C-C: O=[C]CF + [CH2]Oc1ccccc1, 3.460
C-C: O=[C]COc1ccccc1 + [CH2]F, 3.580
C-H: O=C([CH]Oc1ccccc1)CF + [H], 3.685
C-H: O=C([CH]F)COc1ccccc1 + [H], 3.917
C-O: [O]CC(=O)CF + [c]1ccccc1, 4.387
C-F: [CH2]C(=O)COc1ccccc1 + [F], 4.409
C-H: O=C(CF)COc1[c]cccc1 + [H], 4.894
C-H: O=C(CF)COc1c[c]ccc1 + [H], 4.895
C-H: O=C(CF)COc1cc[c]cc1 + [H], 4.940

O=C(CF)Cc1ccccc1:

C-C: O=[C]CF + [CH2]c1ccccc1, 3.165
C-H: O=C([CH]c1ccccc1)CF + [H], 3.599
C-C: O=[C]Cc1ccccc1 + [CH2]F, 3.625
C-H: O=C([CH]F)Cc1ccccc1 + [H], 3.945
C-C: [CH2]C(=O)CF + [c]1ccccc1, 4.158
C-F: [CH2]C(=O)Cc1ccccc1 + [F], 4.521
C-H: O=C(CF)Cc1c[c]ccc1 + [H], 4.889
C-H: O=C(CF)Cc1cc[c]cc1 + [H], 4.898
C-H: O=C(CF)Cc1[c]cccc1 + [H], 4.910

O=C(CF)c1ccccc1:

C-C: O=[C]c1ccccc1 + [CH2]F, 3.538
C-H: O=C([CH]F)c1ccccc1 + [H], 3.936
C-C: O=[C]CF + [c]1ccccc1, 4.230
C-F: [CH2]C(=O)c1ccccc1 + [F], 4.453
C-H: O=C(CF)c1[c]cccc1 + [H], 4.840
C-H: O=C(CF)c1cc[c]cc1 + [H], 4.893
C-H: O=C(CF)c1c[c]ccc1 + [H], 4.895

O=C(CO)CBr:

C-Br: [CH2]C(=O)CO + [Br], 2.666
C-H: O=C([CH]O)CBr + [H], 3.453
C-C: O=[C]CBr + [CH2]O, 3.510
C-C: O=[C]CO + [CH2]Br, 3.598
C-O: [CH2]C(=O)CBr + [OH], 3.851
C-H: O=C([CH]Br)CO + [H], 3.923
O-H: [O]CC(=O)CBr + [H], 4.662

O=C(CO)CCO:

C-H: O=C([CH]O)CCO + [H], 3.499
C-C: [CH2]C(=O)CO + [CH2]O, 3.586
C-C: O=[C]CCO + [CH2]O, 3.604
C-C: O=[C]CO + [CH2]CO, 3.844
C-O: [CH2]C(=O)CCO + [OH], 3.885
C-H: O=C(CO)C[CH]O + [H], 4.106
C-H: O=C([CH]CO)CO + [H], 4.108
C-O: [CH2]CC(=O)CO + [OH], 4.159
O-H: [O]CCC(=O)CO + [H], 4.657
O-H: [O]CC(=O)CCO + [H], 4.678

O=C(CO)CF:

C-H: O=C([CH]O)CF + [H], 3.460
C-C: O=[C]CF + [CH2]O, 3.615
C-C: O=[C]CO + [CH2]F, 3.701
C-O: [CH2]C(=O)CF + [OH], 3.842
C-H: O=C([CH]F)CO + [H], 3.954
C-F: [CH2]C(=O)CO + [F], 4.492
O-H: [O]CC(=O)CF + [H], 4.744